# Calculated conformers of C=CCC(=O)NCSC (gas phase, atoms numbered as in the SMILES, hydrogens last, machine-learned potential, ±0.1 kcal/mol)

conformer: shape | energy above the lowest (kcal/mol)
- 1: C1-C2-C3-C4 110°; C2-C3-C4-O5 155°; C3-C4-N6-C7 -173°; C4-N6-C7-S8 104°; N6-C7-S8-C9 -66° | 0.00
- 2: C1-C2-C3-C4 120°; C2-C3-C4-O5 72°; C3-C4-N6-C7 169°; C4-N6-C7-S8 -103°; N6-C7-S8-C9 64° | 0.36
- 3: C1-C2-C3-C4 -122°; C2-C3-C4-O5 -81°; C3-C4-N6-C7 179°; C4-N6-C7-S8 -108°; N6-C7-S8-C9 67° | 1.03
- 4: C1-C2-C3-C4 -110°; C2-C3-C4-O5 99°; C3-C4-N6-C7 168°; C4-N6-C7-S8 -101°; N6-C7-S8-C9 66° | 1.29